Conformers (calculated, gas phase, atoms numbered as in the SMILES, hydrogens last, from a machine-learned potential, ±0.1 kcal/mol)

COC(=O)c1cccc(C(=O)OCNC(C)=O)c1

conformer	shape	ΔE (kcal/mol)
1	C1-O2-C3-O4 0°; O2-C3-C5-C6 179°; C8-C9-C10-O11 0°; C9-C10-O12-C13 180°; C10-O12-C13-N14 68°	0.00
2	C1-O2-C3-O4 0°; O2-C3-C5-C6 179°; C8-C9-C10-O11 176°; C9-C10-O12-C13 179°; C10-O12-C13-N14 -69°	0.02
3	C1-O2-C3-O4 0°; O2-C3-C5-C6 -1°; C8-C9-C10-O11 177°; C9-C10-O12-C13 -179°; C10-O12-C13-N14 -69°	0.33
4	C1-O2-C3-O4 0°; O2-C3-C5-C6 -2°; C8-C9-C10-O11 0°; C9-C10-O12-C13 -178°; C10-O12-C13-N14 -179°	2.88
5	C1-O2-C3-O4 0°; O2-C3-C5-C6 -179°; C8-C9-C10-O11 175°; C9-C10-O12-C13 178°; C10-O12-C13-N14 174°	2.98

COC(=O)c1cccc(C(=O)OCO)c1

conformer	shape	ΔE (kcal/mol)
1	C1-O2-C3-O4 0°; O2-C3-C5-C6 -178°; C8-C9-C10-O11 1°; C9-C10-O12-C13 179°; C10-O12-C13-O14 68°; hydrogen bond O14-H···O11 2.20 Å	0.00
2	C1-O2-C3-O4 0°; O2-C3-C5-C6 178°; C8-C9-C10-O11 179°; C9-C10-O12-C13 -178°; C10-O12-C13-O14 -68°; hydrogen bond O14-H···O11 2.21 Å	0.08
3	C1-O2-C3-O4 0°; O2-C3-C5-C6 2°; C8-C9-C10-O11 0°; C9-C10-O12-C13 -179°; C10-O12-C13-O14 -68°; hydrogen bond O14-H···O11 2.21 Å	0.17

COC(=O)c1cccc(C(=O)OCOC(C)=O)c1

conformer	shape	ΔE (kcal/mol)
1	C1-O2-C3-O4 0°; O2-C3-C5-C6 -179°; C8-C9-C10-O11 2°; C9-C10-O12-C13 -177°; C10-O12-C13-O14 83°	0.00
2	C1-O2-C3-O4 0°; O2-C3-C5-C6 1°; C8-C9-C10-O11 0°; C9-C10-O12-C13 -178°; C10-O12-C13-O14 82°	0.47
3	C1-O2-C3-O4 0°; O2-C3-C5-C6 1°; C8-C9-C10-O11 -179°; C9-C10-O12-C13 -177°; C10-O12-C13-O14 82°	0.48
4	C1-O2-C3-O4 0°; O2-C3-C5-C6 -179°; C8-C9-C10-O11 2°; C9-C10-O12-C13 177°; C10-O12-C13-O14 -175°	1.04

COCOC(=O)c1cccc(Br)c1

conformer	shape	ΔE (kcal/mol)
1	C1-O2-C3-O4 -75°; O2-C3-O4-C5 102°; C3-O4-C5-O6 1°; O4-C5-C7-C8 180°	0.00
2	C1-O2-C3-O4 72°; O2-C3-O4-C5 -179°; C3-O4-C5-O6 0°; O4-C5-C7-C8 -178°	0.41
3	C1-O2-C3-O4 72°; O2-C3-O4-C5 -177°; C3-O4-C5-O6 0°; O4-C5-C7-C8 3°	0.54

COCOC(=O)c1cccc(C(C)=O)c1

conformer	shape	ΔE (kcal/mol)
1	C1-O2-C3-O4 -73°; O2-C3-O4-C5 102°; C3-O4-C5-O6 2°; O4-C5-C7-C8 3°; C10-C11-C12-C13 -178°	0.00
2	C1-O2-C3-O4 74°; O2-C3-O4-C5 -103°; C3-O4-C5-O6 -2°; O4-C5-C7-C8 177°; C10-C11-C12-C13 179°	0.09
3	C1-O2-C3-O4 -68°; O2-C3-O4-C5 -86°; C3-O4-C5-O6 -5°; O4-C5-C7-C8 -1°; C10-C11-C12-C13 180°	0.18
4	C1-O2-C3-O4 68°; O2-C3-O4-C5 87°; C3-O4-C5-O6 5°; O4-C5-C7-C8 -179°; C10-C11-C12-C13 -178°	0.41
5	C1-O2-C3-O4 -70°; O2-C3-O4-C5 -175°; C3-O4-C5-O6 0°; O4-C5-C7-C8 -178°; C10-C11-C12-C13 2°	0.91

COCOC(=O)c1cccc(C(C)C)c1

conformer	shape	ΔE (kcal/mol)
1	C1-O2-C3-O4 -75°; O2-C3-O4-C5 102°; C3-O4-C5-O6 1°; O4-C5-C7-C8 2°; C10-C11-C12-C13 121°	0.00
2	C1-O2-C3-O4 67°; O2-C3-O4-C5 84°; C3-O4-C5-O6 4°; O4-C5-C7-C8 -2°; C10-C11-C12-C13 58°	0.36
3	C1-O2-C3-O4 -67°; O2-C3-O4-C5 -84°; C3-O4-C5-O6 -6°; O4-C5-C7-C8 -180°; C10-C11-C12-C13 67°	0.45
4	C1-O2-C3-O4 71°; O2-C3-O4-C5 -177°; C3-O4-C5-O6 0°; O4-C5-C7-C8 -179°; C10-C11-C12-C13 -120°	0.53
5	C1-O2-C3-O4 -71°; O2-C3-O4-C5 179°; C3-O4-C5-O6 0°; O4-C5-C7-C8 -2°; C10-C11-C12-C13 62°	0.57